Calculated bond strengths (gas phase, 298.15 K, some bonds left out, from a machine-learned potential, ±0.02 eV)

**C=CC1CCCC1C(C)C**

bond: radicals formed | bond dissociation enthalpy (eV)
C-H: C=C[C]1CCCC1C(C)C + [H] | 3.555
C-C: C=CC1[CH]CCC1 + C[CH]C | 3.635
C-C: C=CC1CCCC1[CH]C + [CH3] | 3.769
C-H: C=CC1CCC[C]1C(C)C + [H] | 4.094
C-H: C=CC1CCCC1[C](C)C + [H] | 4.154
C-H: C=CC1CC[CH]C1C(C)C + [H] | 4.163
C-H: C=CC1C[CH]CC1C(C)C + [H] | 4.174
C-H: C=CC1[CH]CCC1C(C)C + [H] | 4.186
C-C: [CH]=C + CC(C)C1[CH]CCC1 | 4.204
C-H: [CH2]C(C)C1CCCC1C=C + [H] | 4.384
C-H: C=[C]C1CCCC1C(C)C + [H] | 4.650
C-H: [CH]=CC1CCCC1C(C)C + [H] | 4.816

**C=CN(C)CS(C)=O**

C-S: [CH2]N(C)C=C + C[S]=O | 1.927
C-S: C=CN(C)C[S]=O + [CH3] | 2.379
C-N: C=C[N]CS(C)=O + [CH3] | 2.940
C-N: C=C[N]C + [CH2]S(C)=O | 3.030
C-H: C=CN(C)[CH]S(C)=O + [H] | 3.933
C-H: [CH2]N(C=C)CS(C)=O + [H] | 4.007
C-N: [CH]=C + C[N]CS(C)=O | 4.074
C-H: [CH2]S(=O)CN(C)C=C + [H] | 4.317
C-H: C=[C]N(C)CS(C)=O + [H] | 4.637
C-H: [CH]=CN(C)CS(C)=O + [H] | 4.894

**CSC1CCCC(OC(C)=O)O1**

C-S: C[S] + CC(=O)OC1CCC[CH]O1 | 3.172
C-S: [CH3] + CC(=O)OC1CCCC([S])O1 | 3.304
C-O: CSC1CCC[CH]O1 + CC([O])=O | 3.989
C-H: CS[C]1CCCC(OC(C)=O)O1 + [H] | 4.017
C-C: CSC1CCCC(O[C]=O)O1 + [CH3] | 4.090
C-H: [CH2]SC1CCCC(OC(C)=O)O1 + [H] | 4.140
C-O: CSC1CCCC([O])O1 + C[C]=O | 4.228
C-H: CSC1CCC[C](OC(C)=O)O1 + [H] | 4.261
C-H: [CH2]C(=O)OC1CCCC(SC)O1 + [H] | 4.275
C-H: CSC1C[CH]CC(OC(C)=O)O1 + [H] | 4.302
C-H: CSC1[CH]CCC(OC(C)=O)O1 + [H] | 4.304

**C=CC1CC(C(F)(F)F)OC1=O**

C-H: C=C[C]1CC(C(F)(F)F)OC1=O + [H] | 3.454
C-C: [CH]=C + O=C1[CH]CC(C(F)(F)F)O1 | 4.123
C-C: C=CC1C[CH]OC1=O + F[C](F)F | 4.147
C-H: C=CC1C[C](C(F)(F)F)OC1=O + [H] | 4.269
C-H: C=CC1[CH]C(C(F)(F)F)OC1=O + [H] | 4.345
C-H: C=[C]C1CC(C(F)(F)F)OC1=O + [H] | 4.726
C-H: [CH]=CC1CC(C(F)(F)F)OC1=O + [H] | 4.809
C-F: C=CC1CC([C](F)F)OC1=O + [F] | 5.510

**NC(=O)N1CCC([N+](=O)[O-])C1**

C-N: NC(=O)N1C[CH]CC1 + O=[N+][O-] | 2.619
C-N: N[C]=O + O=[N+]([O-])C1CC[N]C1 | 3.823
C-H: NC(=O)N1[CH]C([N+](=O)[O-])CC1 + [H] | 3.899
C-H: NC(=O)N1[CH]CC([N+](=O)[O-])C1 + [H] | 3.999
C-H: NC(=O)N1CC[C]([N+](=O)[O-])C1 + [H] | 4.130
C-N: [NH2] + O=[C]N1CCC([N+](=O)[O-])C1 | 4.235
C-H: NC(=O)N1C[CH]C([N+](=O)[O-])C1 + [H] | 4.309
N-H: [NH]C(=O)N1CCC([N+](=O)[O-])C1 + [H] | 4.699

**FC(F)(F)c1ccc(CCl)cc1**

C-Cl: [CH2]c1ccc(C(F)(F)F)cc1 + [Cl] | 3.078
C-H: FC(F)(F)c1ccc([CH]Cl)cc1 + [H] | 3.734
C-C: FC(F)(F)c1cc[c]cc1 + [CH2]Cl | 4.365
C-C: F[C](F)F + ClCc1cc[c]cc1 | 4.786
C-H: FC(F)(F)c1c[c]c(CCl)cc1 + [H] | 4.933
C-H: FC(F)(F)c1[c]cc(CCl)cc1 + [H] | 4.960
C-F: [F] + F[C](F)c1ccc(CCl)cc1 | 5.144